**Conformers, computed (isolated molecules, atoms numbered as in the SMILES, hydrogens last, from a machine-learned potential, ±0.004 eV)**

CC(C)(C)/C(=N\O)c1ccc(O[C@@H](C(F)F)[Si](C)(C)C)cc1:

conformer	shape	ΔE (eV)
1	C1-C2-C5-N6 179°; C5-N6-O7-H32 179°; C2-C5-C8-C9 109°; C10-C11-O12-C13 -178°; C11-O12-C13-C14 78°	0.000
2	C1-C2-C5-N6 -60°; C5-N6-O7-H32 -179°; C2-C5-C8-C9 -110°; C10-C11-O12-C13 161°; C11-O12-C13-C14 103°	0.025
3	C1-C2-C5-N6 179°; C5-N6-O7-H32 179°; C2-C5-C8-C9 104°; C10-C11-O12-C13 -180°; C11-O12-C13-C14 144°	0.036
4	C1-C2-C5-N6 60°; C5-N6-O7-H32 180°; C2-C5-C8-C9 -83°; C10-C11-O12-C13 -16°; C11-O12-C13-C14 161°	0.053
5	C1-C2-C5-N6 62°; C5-N6-O7-H32 -179°; C2-C5-C8-C9 -111°; C10-C11-O12-C13 157°; C11-O12-C13-C14 103°	0.065

CC(C)(C)/C(=N/O)c1nc(C#CC(N)=O)nn1C=O:

conformer	shape	ΔE (eV)
1	C1-C2-C5-N6 -132°; C5-N6-O7-H29 -178°; C2-C5-C8-N9 73°; C12-C13-N14-H30 1°; N16-N17-C18-O19 -174°	0.000
2	C1-C2-C5-N6 132°; C5-N6-O7-H29 179°; C2-C5-C8-N9 -72°; C12-C13-N14-H30 -179°; N16-N17-C18-O19 174°	0.009
3	C1-C2-C5-N6 109°; C5-N6-O7-H29 -179°; C2-C5-C8-N9 71°; C12-C13-N14-H30 -179°; N16-N17-C18-O19 -173°	0.012

CC(C)(C)/C(=N/OC(F)F)c1nnno1:

conformer	shape	ΔE (eV)
1	C1-C2-C5-N6 11°; C5-N6-O7-C8 -171°; N6-O7-C8-F9 81°; C2-C5-C11-N12 -68°	0.000
2	C1-C2-C5-N6 -11°; C5-N6-O7-C8 -178°; N6-O7-C8-F9 -59°; C2-C5-C11-N12 72°	0.001

CC(C)(C)/C(=N\OC(F)F)c1nnno1:

conformer	shape	ΔE (eV)
1	C1-C2-C5-N6 -57°; C5-N6-O7-C8 172°; N6-O7-C8-F9 160°; C2-C5-C11-N12 60°	0.000
2	C1-C2-C5-N6 -60°; C5-N6-O7-C8 -180°; N6-O7-C8-F9 -60°; C2-C5-C11-N12 93°	0.047
3	C1-C2-C5-N6 -58°; C5-N6-O7-C8 180°; N6-O7-C8-F9 -60°; C2-C5-C11-N12 67°	0.050

CC(C)(C)/C(=N/O/C=N/O)[C@@H]1O[C@@](S)(C(=O)O)[C@@H]1F:

conformer	shape	ΔE (eV)
1	C1-C2-C5-N6 -116°; C5-N6-O7-C8 -176°; N6-O7-C8-N9 177°; C8-N9-O10-H30 179°; C2-C5-C11-O12 -10°	0.000
2	C1-C2-C5-N6 4°; C5-N6-O7-C8 -178°; N6-O7-C8-N9 179°; C8-N9-O10-H30 179°; C2-C5-C11-O12 -9°	0.001
3	C1-C2-C5-N6 121°; C5-N6-O7-C8 -179°; N6-O7-C8-N9 -179°; C8-N9-O10-H30 179°; C2-C5-C11-O12 -6°; hydrogen bond O17-H···O12 1.94 Å	0.033
4	C1-C2-C5-N6 -117°; C5-N6-O7-C8 163°; N6-O7-C8-N9 -14°; C8-N9-O10-H30 -179°; C2-C5-C11-O12 -6°	0.099

CC(C)(C)/C(=N/O/C=N/O)[C@@H]1O[C@](S)(C(=O)O)[C@H]1F:

conformer	shape	ΔE (eV)
1	C1-C2-C5-N6 -115°; C5-N6-O7-C8 -178°; N6-O7-C8-N9 175°; C8-N9-O10-H30 179°; C2-C5-C11-O12 -14°	0.000
2	C1-C2-C5-N6 5°; C5-N6-O7-C8 180°; N6-O7-C8-N9 180°; C8-N9-O10-H30 180°; C2-C5-C11-O12 -12°	0.011
3	C1-C2-C5-N6 5°; C5-N6-O7-C8 -178°; N6-O7-C8-N9 1°; C8-N9-O10-H30 179°; C2-C5-C11-O12 -11°	0.068